# Reaction thermochemistry, computed (isolated molecules, 298.15 K, machine-learned potential, ±0.03 eV)

reaction: type, ΔH (eV), Gibbs energy of reaction (eV), log10 K
ethylacetylene (C#CCC) + CC(=O)OCN(C)C=O ⇌ C#CCC(=O)N(C)COC(C)=O + methane (C): reverse of the exchange of groups with methane, -0.161, -0.074, 1.2
C#CCC(=O)N(C)CO + acetic acid (CC(=O)O) ⇌ C#CCC(=O)N(C)COC(C)=O + water (O): reverse of the hydrolysis of the C(=O)-O bond, -0.041, 0.002, -0.0
C=CCC(=O)N(C)COC(C)=O ⇌ C#CCC(=O)N(C)COC(C)=O + hydrogen ([H][H]): reverse of the hydrogenation of the C#C bond to C=C, 1.776, 1.390, -23.5
C#CC(Cl)C(=O)N(C)COC(C)=O + hydrogen chloride (Cl) ⇌ C#CCC(=O)N(C)COC(C)=O + chlorine (ClCl): reverse of the chlorination of a saturated carbon, 1.006, 0.949, -16.0
C=CCC(=O)N(C)CS ⇌ C#CCC(=O)N(C)CS + hydrogen ([H][H]): reverse of the hydrogenation of the C#C bond to C=C, 1.794, 1.384, -23.4
C#CCC(=O)N(CS)CCl + hydrogen chloride (Cl) ⇌ C#CCC(=O)N(C)CS + chlorine (ClCl): reverse of the chlorination of a saturated carbon, 1.256, 1.210, -20.4
acetylene (C#C) + CCC(=O)N(C)CS ⇌ C#CCC(=O)N(C)CS + methane (C): reverse of the exchange of groups with methane, -0.212, -0.213, 3.6
carboxymethylacetylene (C#CCC(=O)O) + CNCS ⇌ C#CCC(=O)N(C)CS + water (O): reverse of the hydrolysis of the C(=O)-N bond, -0.293, -0.219, 3.7
C#CC(Cl)C(=O)N(C)CS(C)(=O)=O + hydrogen chloride (Cl) ⇌ C#CCC(=O)N(C)CS(C)(=O)=O + chlorine (ClCl): reverse of the chlorination of a saturated carbon, 0.999, 0.955, -16.1
C#CCC(=O)N(C)CS(=O)(=O)CCl + hydrogen chloride (Cl) ⇌ C#CCC(=O)N(C)CS(C)(=O)=O + chlorine (ClCl): reverse of the chlorination of a saturated carbon, 0.975, 0.928, -15.7
C=CCC(=O)N(C)CS(C)(=O)=O ⇌ C#CCC(=O)N(C)CS(C)(=O)=O + hydrogen ([H][H]): reverse of the hydrogenation of the C#C bond to C=C, 1.773, 1.400, -23.7
ethylacetylene (C#CCC) + CN(C=O)C[N+](=O)[O-] ⇌ C#CCC(=O)N(C)C[N+](=O)[O-] + methane (C): reverse of the exchange of groups with methane, -0.236, -0.132, 2.2
C=CCC(=O)N(C)C[N+](=O)[O-] ⇌ C#CCC(=O)N(C)C[N+](=O)[O-] + hydrogen ([H][H]): reverse of the hydrogenation of the C#C bond to C=C, 1.794, 1.399, -23.7
carboxymethylacetylene (C#CCC(=O)O) + CNC[N+](=O)[O-] ⇌ C#CCC(=O)N(C)C[N+](=O)[O-] + water (O): reverse of the hydrolysis of the C(=O)-N bond, -0.147, -0.058, 1.0
acetylene (C#C) + CCC(=O)N(C)C[N+](=O)[O-] ⇌ C#CCC(=O)N(C)C[N+](=O)[O-] + methane (C): reverse of the exchange of groups with methane, -0.189, -0.187, 3.2
C#CC(Cl)CC(=O)N(C)CCOC + hydrogen chloride (Cl) ⇌ C#CCCC(=O)N(C)CCOC + chlorine (ClCl): reverse of the chlorination of a saturated carbon, 1.139, 1.105, -18.7
C#CCCC(=O)O + CNCCOC ⇌ C#CCCC(=O)N(C)CCOC + water (O): reverse of the hydrolysis of the C(=O)-N bond, -0.242, -0.157, 2.7
C#CCCC(=O)N(C)C(Cl)COC + hydrogen chloride (Cl) ⇌ C#CCCC(=O)N(C)CCOC + chlorine (ClCl): reverse of the chlorination of a saturated carbon, 1.293, 1.230, -20.8
C#CCCC + COCCN(C)C=O ⇌ C#CCCC(=O)N(C)CCOC + methane (C): reverse of the exchange of groups with methane, -0.259, -0.166, 2.8
C=CCCC(=O)N(C)C[N+](=O)[O-] ⇌ C#CCCC(=O)N(C)C[N+](=O)[O-] + hydrogen ([H][H]): reverse of the hydrogenation of the C#C bond to C=C, 1.703, 1.322, -22.3
C#CCCC(=O)O + CNC[N+](=O)[O-] ⇌ C#CCCC(=O)N(C)C[N+](=O)[O-] + water (O): reverse of the hydrolysis of the C(=O)-N bond, -0.113, -0.017, 0.3
C#CCCC(=O)N(CCl)C[N+](=O)[O-] + hydrogen chloride (Cl) ⇌ C#CCCC(=O)N(C)C[N+](=O)[O-] + chlorine (ClCl): reverse of the chlorination of a saturated carbon, 1.241, 1.217, -20.6
C#CCCC(=O)N(C)CN + 2 water (O) ⇌ C#CCCC(=O)N(C)C[N+](=O)[O-] + 3 hydrogen ([H][H]): reverse of the reduction of the nitro group with hydrogen, 4.550, 4.440, -75.0
C=CCCN(C)C(=O)C[Si](C)(C)C ⇌ C#CCCN(C)C(=O)C[Si](C)(C)C + hydrogen ([H][H]): reverse of the hydrogenation of the C#C bond to C=C, 1.677, 1.323, -22.4
C#CCCN(CCl)C(=O)C[Si](C)(C)C + hydrogen chloride (Cl) ⇌ C#CCCN(C)C(=O)C[Si](C)(C)C + chlorine (ClCl): reverse of the chlorination of a saturated carbon, 1.389, 1.339, -22.6
C#CC(Cl)CN(C)C(=O)C[Si](C)(C)C + hydrogen chloride (Cl) ⇌ C#CCCN(C)C(=O)C[Si](C)(C)C + chlorine (ClCl): reverse of the chlorination of a saturated carbon, 1.175, 1.139, -19.3
propyne (C#CC) + CCN(C)C(=O)C[Si](C)(C)C ⇌ C#CCCN(C)C(=O)C[Si](C)(C)C + methane (C): reverse of the exchange of groups with methane, -0.147, -0.061, 1.0
C#CCC(Cl)N(C)C(C)=O + hydrogen chloride (Cl) ⇌ C#CCCN(C)C(C)=O + chlorine (ClCl): reverse of the chlorination of a saturated carbon, 1.350, 1.302, -22.0
C=CCCN(C)C(C)=O ⇌ C#CCCN(C)C(C)=O + hydrogen ([H][H]): reverse of the hydrogenation of the C#C bond to C=C, 1.738, 1.343, -22.7
acetylene (C#C) + CCCN(C)C(C)=O ⇌ C#CCCN(C)C(C)=O + methane (C): reverse of the exchange of groups with methane, -0.323, -0.328, 5.6
C#CCCN(C)C=O + ethane (CC) ⇌ C#CCCN(C)C(C)=O + methane (C): reverse of the exchange of groups with methane, -0.286, -0.265, 4.5